Heats of reaction, calculated (isolated molecules, 298.15 K, ±0.7 kcal/mol)

| reaction | heat of reaction (kcal/mol) |
| --- | --- |
| CN(C)c1csc(Cl)c1N(C)C + hydrogen chloride (Cl) -> CN(C)c1cscc1N(C)C + chlorine (ClCl) | 22.5 |
| CN(C)c1cscc1S(=O)(=O)CCl + hydrogen chloride (Cl) -> CN(C)c1cscc1S(C)(=O)=O + chlorine (ClCl) | 23.7 |
| methyl formate (COC=O) + Cc1cscc1C -> COC(=O)c1cscc1C + methane (C) | -9.7 |
| N#Cc1cscc1C(=O)OCCl + hydrogen chloride (Cl) -> COC(=O)c1cscc1C#N + chlorine (ClCl) | 27.4 |
| COC(=O)c1cscc1C(=O)OC + water (O) -> COC(=O)c1cscc1C(=O)O + methanol (CO) | 1.6 |
| CC(C)(C)c1cscc1C(=O)OCCl + hydrogen chloride (Cl) -> COC(=O)c1cscc1C(C)(C)C + chlorine (ClCl) | 28.5 |